## Isomers, computed (isolated molecules, 298.15 K, machine-learned potential, ±1.1 kJ/mol)

### C8H10O

{"isomer": "C=C/C=C/C=C/[C@H]1CO1", "relative_enthalpy_kj_per_mol": 0}
{"isomer": "C=C/C=C\\C=C\\[C@H]1CO1", "relative_enthalpy_kj_per_mol": 6}
{"isomer": "C=C/C=C/C=C\\[C@H]1CO1", "relative_enthalpy_kj_per_mol": 7}
{"isomer": "C=C/C=C\\C=C/[C@H]1CO1", "relative_enthalpy_kj_per_mol": 14}

### C19H24N4

{"isomer": "c1cc(/N=N/[C@H]2CC[C@@H]3CCNC[C@H]3CC2)c2ccncc2c1", "relative_enthalpy_kj_per_mol": 0}
{"isomer": "c1cc(/N=N/[C@H]2CC[C@H]3CCNC[C@@H]3CC2)c2ccncc2c1", "relative_enthalpy_kj_per_mol": 1}
{"isomer": "c1cc(/N=N/[C@H]2CC[C@@H]3CCNC[C@@H]3CC2)c2ccncc2c1", "relative_enthalpy_kj_per_mol": 2}
{"isomer": "c1cc(/N=N/[C@H]2CC[C@H]3CCNC[C@H]3CC2)c2ccncc2c1", "relative_enthalpy_kj_per_mol": 11}